Calculated enthalpies of isomers (isolated molecules, 298.15 K)

C8H13N5O3S2 (±0.03 eV):

| isomer | enthalpy above the lowest of these (eV) |
| --- | --- |
| CN[C@H]1NCc2nc(S(N)(=O)=O)sc2[C@H]1/C=N/O | 0.000 |
| O=S(=O)(N[C@H]1N[C@@H]2CCCC[C@@H]2S1)c1nnon1 | 0.832 |

C12H16F6O (±0.04 eV):

| isomer | enthalpy above the lowest of these (eV) |
| --- | --- |
| FC(F)(F)O[C@]12CCCC[C@@H]1[C@@H](C(F)(F)F)CCC2 | 0.000 |
| FC(F)(F)O[C@]1(C(F)(F)F)CCC[C@H]2CCCC[C@@H]21 | 0.326 |

C16H26N4O2S2 (±0.015 eV):

| isomer | enthalpy above the lowest of these (eV) |
| --- | --- |
| O=[N+]([O-])[C@H](Cc1nnc[nH]1)C[C@H]1CCC[C@H]2CCCCS[C@H]2SC1 | 0.000 |
| O=[N+]([O-])[C@H](Cc1nnc[nH]1)C[C@H]1CCC[C@@H]2CCCCS[C@@H]2SC1 | 0.004 |
| O=[N+]([O-])[C@H](Cc1nnc[nH]1)C[C@@H]1CCC[C@H]2CCCCS[C@H]2SC1 | 0.046 |
| O=[N+]([O-])[C@H](Cc1nnc[nH]1)C[C@H]1CCC[C@@H]2CCCCS[C@H]2SC1 | 0.061 |